Conformers (computed, gas phase, atoms numbered as in the SMILES, hydrogens last, ±0.4 kJ/mol):

COC(=O)[C@H]1COC(=O)[C@H]1c1ccc(Cl)cc1

| conformer | shape | relative energy (kJ/mol) |
| --- | --- | --- |
| 1 | C1-O2-C3-O4 -3°; O2-C3-C5-C6 174°; C8-C10-C11-C12 -151° | 0.0 |
| 2 | C1-O2-C3-O4 -5°; O2-C3-C5-C6 152°; C8-C10-C11-C12 34° | 1.1 |

COC(=O)[C@H]1COC(=O)[C@@H]1c1ccc(Cl)cc1

| conformer | shape | relative energy (kJ/mol) |
| --- | --- | --- |
| 1 | C1-O2-C3-O4 0°; O2-C3-C5-C6 78°; C8-C10-C11-C12 149° | 0.0 |
| 2 | C1-O2-C3-O4 0°; O2-C3-C5-C6 108°; C8-C10-C11-C12 -36° | 0.0 |
| 3 | C1-O2-C3-O4 1°; O2-C3-C5-C6 -163°; C8-C10-C11-C12 -47° | 6.6 |
| 4 | C1-O2-C3-O4 1°; O2-C3-C5-C6 -108°; C8-C10-C11-C12 142° | 6.8 |
| 5 | C1-O2-C3-O4 0°; O2-C3-C5-C6 -168°; C8-C10-C11-C12 167° | 7.8 |

CP(C)C[C@H](O)C#N

| conformer | shape | relative energy (kJ/mol) |
| --- | --- | --- |
| 1 | C1-P2-C4-C5 97°; P2-C4-C5-O6 59°; C4-C5-O6-H18 -51° | 0.0 |
| 2 | C1-P2-C4-C5 89°; P2-C4-C5-O6 -64°; C4-C5-O6-H18 178° | 4.3 |
| 3 | C1-P2-C4-C5 168°; P2-C4-C5-O6 -174°; C4-C5-O6-H18 180° | 5.6 |
| 4 | C1-P2-C4-C5 173°; P2-C4-C5-O6 -61°; C4-C5-O6-H18 47° | 6.3 |
| 5 | C1-P2-C4-C5 86°; P2-C4-C5-O6 -63°; C4-C5-O6-H18 -65° | 7.0 |

18
CP(C)C[C@H](O)C#N conformer 1, 0.0 kJ/mol
C -0.3555 -0.9755 1.6172
P 0.6068 -0.7685 0.0721
C -0.0349 -2.1908 -0.8889
C -0.3499 0.5819 -0.7648
C 0.2676 1.9620 -0.5315
O 1.5957 2.0343 -0.9881
C 0.1757 2.3373 0.8998
N 0.0950 2.5943 2.0245
H -1.4204 -1.0942 1.4117
H -0.2084 -0.1159 2.2677
H 0.0048 -1.8624 2.1375
H 0.3561 -2.1559 -1.9046
H -1.1253 -2.1985 -0.9233
H 0.3085 -3.1154 -0.4269
H -1.3984 0.5737 -0.4584
H -0.3038 0.3964 -1.8390
H -0.2842 2.7140 -1.0937
H 2.0707 1.2833 -0.6113

18
CP(C)C[C@H](O)C#N conformer 2, 4.3 kJ/mol
C 1.9931 0.2272 0.4285
P 0.5340 -0.8117 0.8193
C 0.1411 -0.1329 2.4799
C -0.7926 0.0750 -0.1209
C -0.9269 -0.4314 -1.5463
O 0.2743 -0.1331 -2.2311
C -2.0823 0.1997 -2.2201
N -2.9854 0.6829 -2.7569
H 1.7833 1.2886 0.5696
H 2.2958 0.0582 -0.6018
H 2.8130 -0.0618 1.0859
H -0.7916 -0.5598 2.8459
H 0.0566 0.9550 2.4668
H 0.9331 -0.4139 3.1731
H -0.6218 1.1540 -0.1340
H -1.7342 -0.1108 0.3994
H -1.1053 -1.5103 -1.5305
H 0.2159 -0.4750 -3.1266

18
CP(C)C[C@H](O)C#N conformer 3, 5.6 kJ/mol
C 0.3638 -1.9441 -1.5082
P 0.9868 -0.5846 -0.4440
C 0.7991 0.8064 -1.6259
C -0.5369 -0.3760 0.5907
C -0.3300 0.4869 1.8234
O -1.5186 0.4363 2.5884
C -0.0091 1.8844 1.4612
N 0.2379 2.9822 1.1943
H -0.6146 -1.7138 -1.9323
H 0.2967 -2.8653 -0.9313
H 1.0701 -2.1066 -2.3213
H 1.0208 1.7527 -1.1376
H -0.2071 0.8469 -2.0460
H 1.5152 0.6675 -2.4356
H -0.8170 -1.3665 0.9532
H -1.3703 0.0165 0.0046
H 0.5206 0.1009 2.3915
H -1.4075 0.9761 3.3748

18
CP(C)C[C@H](O)C#N conformer 4, 6.3 kJ/mol
C 1.8511 -1.3156 0.7986
P 0.6767 0.0829 0.9276
C 1.5492 1.3303 -0.0947
C -0.5905 -0.4931 -0.2881
C -1.8117 0.4275 -0.2717
O -2.4475 0.4515 0.9874
C -2.8052 -0.0333 -1.2552
N -3.5414 -0.4059 -2.0644
H 2.1038 -1.5362 -0.2393
H 2.7624 -1.0685 1.3410
H 1.4158 -2.2021 1.2570
H 1.8660 0.9195 -1.0545
H 0.9022 2.1892 -0.2704
H 2.4255 1.6854 0.4460
H -0.9145 -1.4938 0.0029
H -0.1719 -0.5467 -1.2958
H -1.5154 1.4383 -0.5742
H -1.7546 0.5706 1.6478

CC(=O)[C@H](NS(=O)(=O)c1ccc2csnc2c1)N(C)c1nnn[nH]1

| conformer | shape | relative energy (kJ/mol) |
| --- | --- | --- |
| 1 | C1-C2-C4-N5 -149°; C2-C4-N5-S6 168°; C4-N5-S6-O7 -34°; N5-S6-C9-C10 63°; C2-C4-N18-C19 -129°; hydrogen bond N24-H···O3 2.06 Å | 0.0 |
| 2 | C1-C2-C4-N5 -36°; C2-C4-N5-S6 166°; C4-N5-S6-O7 -43°; N5-S6-C9-C10 -102°; C2-C4-N18-C19 -85°; hydrogen bond N5-H···N21 2.16 Å | 1.4 |
| 3 | C1-C2-C4-N5 -169°; C2-C4-N5-S6 139°; C4-N5-S6-O7 -39°; N5-S6-C9-C10 -109°; C2-C4-N18-C19 78° | 4.9 |
| 4 | C1-C2-C4-N5 167°; C2-C4-N5-S6 116°; C4-N5-S6-O7 43°; N5-S6-C9-C10 88°; C2-C4-N18-C19 -159° | 11.5 |

Fc1c([C@H](F)CCc2cnc(C(F)(F)F)cn2)n[nH]c1Br

| conformer | shape | relative energy (kJ/mol) |
| --- | --- | --- |
| 1 | C2-C3-C4-F5 35°; C3-C4-C6-C7 58°; C4-C6-C7-C8 -78°; C6-C7-C8-C9 147°; N10-C11-C12-F13 -57° | 0.0 |
| 2 | C2-C3-C4-F5 67°; C3-C4-C6-C7 177°; C4-C6-C7-C8 62°; C6-C7-C8-C9 -116°; N10-C11-C12-F13 -62° | 2.4 |
| 3 | C2-C3-C4-F5 -80°; C3-C4-C6-C7 175°; C4-C6-C7-C8 61°; C6-C7-C8-C9 -138°; N10-C11-C12-F13 -66° | 4.5 |
| 4 | C2-C3-C4-F5 -87°; C3-C4-C6-C7 178°; C4-C6-C7-C8 177°; C6-C7-C8-C9 101°; N10-C11-C12-F13 59° | 5.4 |
| 5 | C2-C3-C4-F5 -83°; C3-C4-C6-C7 -66°; C4-C6-C7-C8 -177°; C6-C7-C8-C9 -92°; N10-C11-C12-F13 -58° | 6.2 |

CCCSCF

| conformer | shape | relative energy (kJ/mol) |
| --- | --- | --- |
| 1 | C1-C2-C3-S4 63°; C2-C3-S4-C5 71°; C3-S4-C5-F6 -80° | 0.0 |
| 2 | C1-C2-C3-S4 -178°; C2-C3-S4-C5 -75°; C3-S4-C5-F6 79° | 0.1 |
| 3 | C1-C2-C3-S4 179°; C2-C3-S4-C5 76°; C3-S4-C5-F6 70° | 0.6 |
| 4 | C1-C2-C3-S4 179°; C2-C3-S4-C5 177°; C3-S4-C5-F6 72° | 1.3 |
| 5 | C1-C2-C3-S4 -66°; C2-C3-S4-C5 177°; C3-S4-C5-F6 71° | 2.5 |

15
CCCSCF conformer 1, 0.0 kJ/mol
C -1.7181 0.1877 0.9489
C -0.2967 0.7112 0.8180
C 0.7470 -0.3973 0.7596
S 0.6178 -1.5039 -0.6694
C 1.1530 -0.4123 -1.9658
F 0.1556 0.4497 -2.4031
H -2.4313 1.0084 0.9962
H -1.9794 -0.4396 0.0985
H -1.8300 -0.4084 1.8555
H -0.0552 1.3449 1.6748
H -0.2102 1.3347 -0.0720
H 0.6516 -1.0571 1.6233
H 1.7582 0.0103 0.7706
H 1.4516 -1.0290 -2.8103
H 1.9861 0.2006 -1.6247

15
CCCSCF conformer 2, 0.1 kJ/mol
C 1.5308 -0.9132 -1.3129
C 0.1531 -0.4750 -0.8352
C 0.0118 -0.6464 0.6696
S -1.6087 -0.1929 1.3330
C -1.5025 1.5797 1.2563
F -1.7158 2.0914 -0.0161
H 1.6291 -0.7910 -2.3902
H 2.3162 -0.3251 -0.8372
H 1.7124 -1.9622 -1.0772
H -0.6238 -1.0595 -1.3295
H -0.0267 0.5665 -1.1001
H 0.7703 -0.0714 1.2046
H 0.1456 -1.6929 0.9469
H -0.5171 1.9121 1.5788
H -2.2746 1.9799 1.9092

15
CCCSCF conformer 3, 0.6 kJ/mol
C 1.1206 1.8782 0.3766
C 0.0406 0.8229 0.5749
C 0.5921 -0.5777 0.3646
S -0.6109 -1.9081 0.6062
C -1.5357 -1.7622 -0.9057
F -0.8003 -2.1581 -2.0120
H 0.7234 2.8808 0.5248
H 1.9394 1.7341 1.0813
H 1.5351 1.8270 -0.6300
H -0.7810 1.0050 -0.1200
H -0.3785 0.8908 1.5792
H 1.3827 -0.7856 1.0864
H 1.0259 -0.6928 -0.6288
H -1.8541 -0.7372 -1.0821
H -2.3993 -2.4171 -0.8153

15
CCCSCF conformer 4, 1.3 kJ/mol
C 1.9782 -0.6775 1.2119
C 1.3829 -0.0943 -0.0617
C -0.1318 0.0028 0.0256
S -0.7846 0.7290 -1.4983
C -2.5231 0.6374 -1.1410
F -2.9169 1.5464 -0.1710
H 3.0602 -0.7679 1.1320
H 1.5731 -1.6692 1.4137
H 1.7567 -0.0452 2.0711
H 1.6538 -0.7124 -0.9192
H 1.7963 0.8987 -0.2454
H -0.4280 0.6290 0.8662
H -0.5706 -0.9876 0.1564
H -3.0580 0.8657 -2.0601
H -2.7883 -0.3548 -0.7803